## Geometry and vibrations (calculated, isolated molecules, Å, at the energy minimum)

### CC(C)(C)CNC(=O)Cc1ccco1, C11H17NO2

Frequencies (harmonic, cm-1): 16, 32, 52, 70, 80, 113, 215, 243, 248, 270, 276, 290, 304, 343, 354, 386, 404, 428, 491, 552, 608, 614, 654, 687, 742, 758, 792, 826, 859, 881, 898, 921, 928, 952, 955, 960, 961, 980, 1030, 1052, 1085, 1092, 1120, 1166, 1184, 1239, 1246, 1254, 1283, 1293, 1300, 1321, 1343, 1390, 1402, 1405, 1421, 1432, 1462, 1480, 1484, 1491, 1494, 1512, 1515, 1525, 1552, 1581, 1647, 1750, 3018, 3023, 3030, 3039, 3059, 3091, 3098, 3100, 3103, 3107, 3114, 3116, 3146, 3259, 3270, 3294, 3628
Zero-point energy: 167.5 kcal/mol
Entropy at 298.15 K (vibrations below 60 cm^-1 counted as 60): 505.4 J/(mol K)
Rotational constants (GHz): 1.052, 0.457, 0.377

31
CC(C)(C)CNC(=O)Cc1ccco1 C11H17NO2
C -1.054 -0.642 1.756
C 0.155 -1.478 1.347
C -0.133 -2.189 0.026
C 0.461 -2.510 2.428
C 1.393 -0.583 1.204
N 1.257 0.451 0.202
C 0.959 1.735 0.517
O 0.884 2.154 1.658
C 0.741 2.656 -0.683
C -0.145 2.088 -1.730
C -1.451 2.273 -2.043
C -1.744 1.379 -3.125
C -0.595 0.715 -3.386
O 0.398 1.133 -2.548
H -0.865 -0.111 2.688
H -1.296 0.098 0.992
H -1.926 -1.283 1.891
H 0.727 -2.780 -0.297
H -0.380 -1.476 -0.763
H -0.983 -2.864 0.135
H 0.675 -2.023 3.380
H -0.389 -3.177 2.573
H 1.325 -3.119 2.155
H 2.257 -1.203 0.951
H 1.597 -0.081 2.148
H 1.239 0.192 -0.770
H 1.715 2.900 -1.112
H 0.303 3.570 -0.294
H -2.122 2.962 -1.560
H -2.681 1.254 -3.638
H -0.320 -0.036 -4.102

### C=C[C@@H](C)O/C=C\C(C)C, C9H16O

Frequencies (harmonic, cm-1): 17, 20, 84, 105, 124, 223, 232, 251, 253, 256, 291, 330, 349, 414, 470, 552, 592, 660, 699, 757, 829, 856, 928, 935, 945, 948, 960, 974, 1016, 1021, 1068, 1095, 1140, 1151, 1193, 1199, 1212, 1274, 1315, 1342, 1352, 1357, 1379, 1399, 1411, 1416, 1447, 1451, 1493, 1493, 1496, 1506, 1508, 1516, 1694, 1722, 2988, 3025, 3028, 3050, 3060, 3097, 3104, 3111, 3117, 3133, 3139, 3148, 3151, 3161, 3174, 3250
Zero-point energy: 145.0 kcal/mol
Entropy at 298.15 K (vibrations below 60 cm^-1 counted as 60): 453.6 J/(mol K)
Rotational constants (GHz): 2.268, 0.664, 0.585

26
C=C[C@@H](C)O/C=C\C(C)C C9H16O
C 2.019 -1.891 -0.622
C 2.490 -1.442 0.538
C 1.914 -0.290 1.310
C 2.883 0.874 1.373
O 0.717 0.205 0.724
C -0.390 -0.564 0.939
C -1.529 -0.365 0.278
C -1.741 0.667 -0.788
C -2.209 0.009 -2.084
C -2.751 1.717 -0.328
H 1.146 -1.449 -1.080
H 2.496 -2.714 -1.132
H 3.365 -1.902 0.985
H 1.689 -0.626 2.330
H 2.471 1.676 1.981
H 3.830 0.553 1.806
H 3.069 1.249 0.368
H -0.285 -1.333 1.695
H -2.366 -0.998 0.547
H -0.786 1.162 -0.972
H -3.158 -0.508 -1.929
H -1.483 -0.722 -2.439
H -2.357 0.755 -2.865
H -3.710 1.248 -0.100
H -2.918 2.461 -1.107
H -2.404 2.227 0.569

### CC(C)OCC1CCC1, C8H16O

Frequencies (harmonic, cm-1): 28, 75, 91, 143, 191, 217, 256, 269, 312, 364, 446, 476, 564, 647, 769, 778, 850, 907, 908, 931, 937, 940, 955, 977, 983, 1055, 1124, 1150, 1153, 1176, 1190, 1207, 1212, 1253, 1256, 1261, 1272, 1276, 1320, 1368, 1376, 1390, 1408, 1417, 1432, 1483, 1488, 1491, 1494, 1502, 1512, 1518, 1522, 2969, 2974, 3015, 3040, 3044, 3052, 3063, 3067, 3072, 3114, 3117, 3124, 3125, 3127, 3133, 3137
Zero-point energy: 143.7 kcal/mol
Entropy at 298.15 K (vibrations below 60 cm^-1 counted as 60): 416.5 J/(mol K)
Rotational constants (GHz): 3.441, 0.799, 0.744

25
CC(C)OCC1CCC1 C8H16O
C -0.985 -2.125 -1.724
C -1.494 -0.936 -0.941
C -2.320 -0.001 -1.809
O -0.346 -0.292 -0.407
C -0.634 0.691 0.565
C 0.636 1.055 1.291
C 1.474 -0.066 1.944
C 2.745 0.700 1.516
C 1.887 1.447 0.471
H -0.351 -1.784 -2.542
H -0.398 -2.779 -1.082
H -1.816 -2.693 -2.141
H -2.112 -1.286 -0.103
H -3.170 -0.538 -2.231
H -1.708 0.379 -2.628
H -2.706 0.844 -1.242
H -1.372 0.299 1.278
H -1.064 1.585 0.097
H 0.406 1.832 2.023
H 1.364 -0.990 1.380
H 1.324 -0.262 3.004
H 3.588 0.117 1.154
H 3.087 1.372 2.302
H 2.079 2.506 0.310
H 1.887 0.925 -0.484

### CS(=O)(=O)[C@@H]1C[C@@H](C(F)F)[C@H]2CCCCC[C@@]2(Cl)N1, C12H20ClF2NO2S

Frequencies (harmonic, cm-1): 48, 65, 69, 75, 99, 119, 128, 164, 172, 201, 215, 223, 229, 242, 270, 279, 310, 315, 334, 343, 371, 402, 406, 412, 464, 498, 524, 526, 551, 615, 632, 666, 673, 696, 732, 762, 794, 810, 841, 871, 901, 936, 961, 969, 974, 976, 980, 1004, 1032, 1063, 1065, 1100, 1111, 1120, 1142, 1156, 1157, 1182, 1193, 1215, 1220, 1239, 1248, 1273, 1305, 1311, 1323, 1326, 1341, 1344, 1355, 1365, 1368, 1376, 1382, 1389, 1393, 1400, 1402, 1410, 1427, 1442, 1459, 1472, 1485, 1492, 1496, 1508, 1512, 1515, 1544, 3028, 3035, 3036, 3046, 3049, 3055, 3057, 3061, 3069, 3070, 3077, 3083, 3088, 3097, 3102, 3112, 3120, 3160, 3192, 3551
Zero-point energy: 203.8 kcal/mol
Entropy at 298.15 K (vibrations below 60 cm^-1 counted as 60): 580.9 J/(mol K)
Rotational constants (GHz): 0.390, 0.279, 0.208

39
CS(=O)(=O)[C@@H]1C[C@@H](C(F)F)[C@H]2CCCCC[C@@]2(Cl)N1 C12H20ClF2NO2S
C 0.041 3.322 -1.969
S 0.889 3.313 -0.421
O 2.219 3.796 -0.669
O 0.057 3.951 0.562
C 1.128 1.600 0.171
C 1.609 0.640 -0.906
C 0.436 -0.094 -1.541
C 0.883 -0.971 -2.687
F 1.986 -1.707 -2.378
F 1.237 -0.181 -3.739
C -0.389 -0.830 -0.477
C 0.371 -1.958 0.241
C -0.556 -2.926 0.982
C -0.826 -2.569 2.444
C -0.963 -1.072 2.716
C -1.772 -0.305 1.668
C -0.952 0.220 0.489
Cl -2.285 1.145 -0.531
N 0.045 1.086 0.962
H 0.010 4.373 -2.250
H -0.960 2.926 -1.840
H 0.617 2.761 -2.700
H 1.959 1.823 0.846
H 2.190 1.188 -1.648
H 2.284 -0.082 -0.450
H -0.237 0.625 -2.010
H 0.110 -1.659 -3.031
H -1.251 -1.282 -0.973
H 1.117 -1.546 0.924
H 0.925 -2.512 -0.514
H -0.130 -3.929 0.945
H -1.500 -2.986 0.435
H -1.734 -3.083 2.765
H -0.019 -2.957 3.067
H -1.441 -0.938 3.687
H 0.022 -0.613 2.799
H -2.591 -0.909 1.278
H -2.232 0.571 2.129
H -0.296 1.769 1.625